Proton affinities, calculated (isolated molecules, 298.15 K, machine-learned potential, ±0.5 kcal/mol)

CC(=O)NCCCCNC(C)=O

ion formed,atom,proton affinity (kcal/mol)
CC(=O)NCCCCNC(C)=[OH+],O,231.6

CC(=O)NCCCC[N+](=O)[O-]

ion formed,atom,proton affinity (kcal/mol)
CC(=[OH+])NCCCC[N+](=O)[O-],O,219.0

CC(=O)OCCCCBr

ion formed,atom,proton affinity (kcal/mol)
CC(=[OH+])OCCCCBr,O,201.9
CC(=O)[OH+]CCCCBr,O,187.2

CC(=O)OCCCCC(C)C

ion formed,atom,proton affinity (kcal/mol)
CC(=[OH+])OCCCCC(C)C,O,200.5
CC(=O)[OH+]CCCCC(C)C,O,183.6